Computed conformers of N#CC[C@H]1COC(=O)[C@H]1c1cccs1 (gas phase, atoms numbered as in the SMILES, hydrogens last, ±0.4 kJ/mol)

conformer: shape | relative energy (kJ/mol)
1: C2-C3-C4-C5 65°; C7-C9-C10-C11 12° | 0.00
2: C2-C3-C4-C5 65°; C7-C9-C10-C11 -170° | 3.00
3: C2-C3-C4-C5 179°; C7-C9-C10-C11 -142° | 4.21
4: C2-C3-C4-C5 60°; C7-C9-C10-C11 33° | 4.48
5: C2-C3-C4-C5 171°; C7-C9-C10-C11 26° | 8.79